**Conformers of C[C@H](N(O)[C@]12OCC[C@@H]1CCC[C@@H]2COc1cnon1)S(C)(=O)=O, calculated (gas phase, atoms numbered as in the SMILES, hydrogens last, ±0.1 kcal/mol)**

conformer: shape | ΔE (kcal/mol)
- 1: C1-C2-N3-O4 -41°; C2-N3-O4-H29 -73°; C2-N3-C5-O6 -37°; C12-C13-C14-O15 179°; C13-C14-O15-C16 167°; N3 on C5 axial; O6 on C5 equatorial; C8 on C9 equatorial; C14 on C13 equatorial; hydrogen bond O4-H···O24 1.92 Å | 0.00
- 2: C1-C2-N3-O4 -49°; C2-N3-O4-H29 -112°; C2-N3-C5-O6 -46°; C12-C13-C14-O15 -44°; C13-C14-O15-C16 176°; N3 on C5 axial; O6 on C5 equatorial; C8 on C9 equatorial; C14 on C13 equatorial | 2.01
- 3: C1-C2-N3-O4 -42°; C2-N3-O4-H29 -72°; C2-N3-C5-O6 -39°; C12-C13-C14-O15 -170°; C13-C14-O15-C16 -67°; N3 on C5 axial; O6 on C5 equatorial; C8 on C9 equatorial; C14 on C13 equatorial; hydrogen bond O4-H···O24 1.91 Å | 4.08
- 4: C1-C2-N3-O4 -80°; C2-N3-O4-H29 -86°; C2-N3-C5-O6 89°; C12-C13-C14-O15 64°; C13-C14-O15-C16 79°; N3 on C5 axial; O6 on C5 equatorial; C8 on C9 equatorial; C14 on C13 equatorial | 5.42
- 5: C1-C2-N3-O4 -57°; C2-N3-O4-H29 -59°; C2-N3-C5-O6 4°; C12-C13-C14-O15 67°; C13-C14-O15-C16 -104°; N3 on C5 axial; O6 on C5 equatorial; C8 on C9 equatorial; C14 on C13 equatorial; hydrogen bond O4-H···O24 1.90 Å | 6.56